Enthalpies of isomers of C7H10O3Si (calculated, gas phase, 298.15 K, ±2 kJ/mol)

isomer,ΔH relative to the lowest isomer listed (kJ/mol)
C=C/C=C(\[SiH3])C(=O)C(=O)OC,346
O=C(Cc1ccco1)[C@H](O)[SiH3],316
c1coc([SiH2]OC[C@H]2CO2)c1,313
C=C/C=C(\[SiH3])C(=O)CC(=O)O,275
COC(=O)C[SiH2]c1ccco1,239
CC(=O)[SiH2]OCc1ccco1,228
C[Si](C)(C)C1=CC(=O)OC1=O,73
OCO[SiH2]Oc1ccccc1,14
O[SiH2]OCOc1ccccc1,0